**Conformers of O=[N+]([O-])[C@@H]1CO[C@H](F)[C@@H]1O[C@@H]1CCCC[C@@H]2COCC[C@H]2N1, computed (isolated molecules, atoms numbered as in the SMILES, hydrogens last, ±0.1 kcal/mol)**

conformer,shape,relative energy (kcal/mol)
1,O1-N2-C4-C5 -176°; C7-C9-O10-C11 85°; C9-O10-C11-C12 -170°; C15 on C16 equatorial; N22 on C21 equatorial,0.00
2,O1-N2-C4-C5 -4°; C7-C9-O10-C11 122°; C9-O10-C11-C12 -88°; C15 on C16 equatorial; N22 on C21 equatorial,1.30
3,O1-N2-C4-C5 174°; C7-C9-O10-C11 122°; C9-O10-C11-C12 -95°; C15 on C16 equatorial; N22 on C21 equatorial,1.32
4,O1-N2-C4-C5 1°; C7-C9-O10-C11 88°; C9-O10-C11-C12 -164°; C15 on C16 equatorial; N22 on C21 equatorial,2.45
5,O1-N2-C4-C5 171°; C7-C9-O10-C11 96°; C9-O10-C11-C12 -160°; C15 on C16 equatorial; N22 on C21 equatorial,4.33